## Bonds broken and formed, computed (gas phase, 298.15 K, bond dissociation enthalpies in kcal/mol, from a machine-learned potential, ±0.5 kcal/mol)

CC(=O)c1ncccn1 + OO (hydrogen peroxide) -> CO (methanol) + O=C(O)c1ncccn1
Broken: C-C in CC(=O)c1ncccn1 86.2, O-O in OO (hydrogen peroxide) 50.1
Formed: C-O in CO (methanol) 91.8, C-O in O=C(O)c1ncccn1 109.6
ΔH = 136.3 - 201.4 = -65.1 kcal/mol